# Electron affinities of radicals, computed (gas phase, 298.15 K, from a machine-learned potential, ±0.6 kcal/mol)

radical: anion; electron affinity (kcal/mol)
[CH2]C(=O)Nc1cccc(C)c1: [CH2-]C(=O)Nc1cccc(C)c1; 43.9
[CH2]C(=O)Nc1cccc(Cc2ccccc2)c1: [CH2-]C(=O)Nc1cccc(Cc2ccccc2)c1; 46.0
[CH2]C(=O)Nc1cccc(S)c1: [CH2-]C(=O)Nc1cccc(S)c1; 47.8
[CH2]C(=O)Nc1cccc(CCl)c1: [CH2-]C(=O)Nc1cccc(CCl)c1; 47.9
[CH2]C(=O)Oc1cccc(N(C)C)c1: [CH2-]C(=O)Oc1cccc(N(C)C)c1; 49.0
[CH2]C(=O)Nc1cccc(OC(C)=O)c1: [CH2-]C(=O)Nc1cccc(OC(C)=O)c1; 49.3
[CH2]C(=O)Oc1cccc(C)c1: [CH2-]C(=O)Oc1cccc(C)c1; 49.7
[CH2]C(=O)Nc1cccc(OC(F)(F)F)c1: [CH2-]C(=O)Nc1cccc(OC(F)(F)F)c1; 50.4
[CH2]C(=O)Nc1cccc(C=O)c1: [CH2-]C(=O)Nc1cccc(C=O)c1; 51.0
[CH2]C(=O)c1cccc(OC(C)=O)c1: [CH2-]C(=O)c1cccc(OC(C)=O)c1; 51.9
[CH2]C(=O)Nc1cccc(S(C)(=O)=O)c1: [CH2-]C(=O)Nc1cccc(S(C)(=O)=O)c1; 53.6
[CH2]C(=O)Nc1cccc([N+](=O)[O-])c1: [CH2-]C(=O)Nc1cccc([N+](=O)[O-])c1; 53.9
[CH2]C(=O)Oc1cccc(NC(C)=O)c1: [CH2-]C(=O)Oc1cccc(NC(C)=O)c1; 54.2
[CH2]C(=O)Oc1cccc(C(C)=O)c1: [CH2-]C(=O)Oc1cccc(C(C)=O)c1; 56.1
[CH2]S(=O)(=O)c1cccc(NC(C)=O)c1: [CH2-]S(=O)(=O)c1cccc(NC(C)=O)c1; 57.8
CC(=O)Nc1cccc([S])c1: CC(=O)Nc1cccc([S-])c1; 60.0
CC(=O)[N]c1cccc(C)c1: CC(=O)[N-]c1cccc(C)c1; 60.3
CC(=O)[N]c1cccc(Cc2ccccc2)c1: CC(=O)[N-]c1cccc(Cc2ccccc2)c1; 62.7
CC(=O)[N]c1cccc(CCl)c1: CC(=O)[N-]c1cccc(CCl)c1; 65.8
CC(=O)[N]c1cccc(S)c1: CC(=O)[N-]c1cccc(S)c1; 65.8
CC(=O)[N]c1cccc(OC(C)=O)c1: CC(=O)[N-]c1cccc(OC(C)=O)c1; 67.4
CC(=O)[N]c1cccc(OC(F)(F)F)c1: CC(=O)[N-]c1cccc(OC(F)(F)F)c1; 69.2
CC(=O)[N]c1cccc(C=O)c1: CC(=O)[N-]c1cccc(C=O)c1; 70.2
CC(=O)[N]c1cccc(S(C)(=O)=O)c1: CC(=O)[N-]c1cccc(S(C)(=O)=O)c1; 73.3
CC(=O)[N]c1cccc([N+](=O)[O-])c1: CC(=O)[N-]c1cccc([N+](=O)[O-])c1; 74.7